Calculated reaction thermochemistry (gas phase, 298.15 K, from a machine-learned potential, ±2 kJ/mol)

reaction	type	reaction enthalpy (kJ/mol)	ΔG (kJ/mol)
CSN1CCN(O)CC1 + chlorine (ClCl) → CSN1CCN(O)CC1Cl + hydrogen chloride (Cl)	chlorination of a saturated carbon	-138	-135
CSCC=CCl + hydrogen bromide (Br) → CSCCC(Cl)Br	addition of hydrogen bromide to the C=C bond	-54	-9
CP(C)n1ccnc1 + chlorine (ClCl) → CP(CCl)n1ccnc1 + hydrogen chloride (Cl)	chlorination of a saturated carbon	-104	-102
CC(O)(C#N)CCl → C=C(C#N)CCl + water (O)	loss of water	49	1